# Conformers, computed (isolated molecules, atoms numbered as in the SMILES, hydrogens last, ±0.4 kJ/mol)

## CC[C@@H]1O[C@@H]1C(F)(F)F

| conformer | shape | energy above the lowest (kJ/mol) |
| --- | --- | --- |
| 1 | C1-C2-C3-O4 160°; O4-C5-C6-F7 -153° | 0.00 |
| 2 | C1-C2-C3-O4 -77°; O4-C5-C6-F7 -149° | 0.01 |

## CP(C)N(C(=O)O)c1ccc(N)cc1

| conformer | shape | energy above the lowest (kJ/mol) |
| --- | --- | --- |
| 1 | C1-P2-N4-C5 50°; P2-N4-C5-O6 1°; N4-C5-O7-H21 179°; P2-N4-C8-C9 73°; C10-C11-N12-H24 -27° | 0.00 |
| 2 | C1-P2-N4-C5 128°; P2-N4-C5-O6 -179°; N4-C5-O7-H21 -180°; P2-N4-C8-C9 90°; C10-C11-N12-H24 27° | 0.74 |
| 3 | C1-P2-N4-C5 -132°; P2-N4-C5-O6 0°; N4-C5-O7-H21 -180°; P2-N4-C8-C9 89°; C10-C11-N12-H24 156° | 1.52 |
| 4 | C1-P2-N4-C5 53°; P2-N4-C5-O6 -2°; N4-C5-O7-H21 0°; P2-N4-C8-C9 100°; C10-C11-N12-H24 158° | 9.06 |